Reaction energies, calculated (isolated molecules, 298.15 K, ±3 kJ/mol)

| reaction | ΔH (kJ/mol) | Gibbs energy of reaction (kJ/mol) |
| --- | --- | --- |
| C=CC(=O)OCc1ccc(OC)cc1 + ClCl = C=CC(=O)OCc1ccc(OC)c(Cl)c1 + Cl | -113.5 | -110.3 |
| C=CC(=O)OCc1ccc(OC)cc1 + O = COc1ccc(COC(=O)CCO)cc1 | -44.3 | 4.1 |
| C=CC(=O)OCc1ccc(OC)cc1 + O = COc1ccc(COC(=O)C(C)O)cc1 | -51.5 | -3.8 |
| C=CC(=O)OCc1ccc(OC)cc1 + Cl = COc1ccc(COC(=O)CCCl)cc1 | -59.0 | -15.7 |
| CC(=O)OCCCC(F)(F)F + C = CC + O=COCCCC(F)(F)F | 43.4 | 43.2 |
| CC(=O)OCCCC(F)(F)F + C = CCCCOC(C)=O + FC(F)F | 42.3 | 33.6 |
| CC(=O)OCCCC(F)(F)F + O = CC(=O)O + OCCCC(F)(F)F | 16.5 | 10.0 |
| CC(=O)OCCCC(F)(F)F + ClCl = O=C(CCl)OCCCC(F)(F)F + Cl | -95.3 | -90.1 |